Computed geometry (gas phase, Å, at the energy minimum):

**C=C[C@H]1[C@H](C(=O)O[C@]2(C(N)=O)[C@H](Cl)[C@H]2C(F)F)[N@]1C(F)(F)F, C11H10ClF5N2O3**

Rotational constants (GHz): 0.409, 0.163, 0.145

32
C11H10ClF5N2O3
C 2.2403 -3.6150 -2.3978
C 2.0821 -2.3224 -2.1258
C 1.3624 -1.8142 -0.9352
C -0.1258 -1.7783 -0.8829
C -0.9037 -0.6750 -0.2231
O -2.0665 -0.7589 0.0431
O -0.1569 0.4440 -0.0158
C -0.9064 1.5837 0.3286
C -1.5080 1.6563 1.7076
N -1.0068 0.8003 2.6130
O -2.3508 2.5010 1.9535
C -1.6549 2.2788 -0.7755
Cl -1.7133 1.5520 -2.3560
C -0.3625 2.8474 -0.2900
C -0.3275 4.1415 0.4573
F -0.1327 5.1493 -0.4323
F 0.7393 4.1414 1.3006
N 0.6269 -2.7918 -0.1376
C 0.7170 -2.7416 1.2614
F 0.8957 -1.4971 1.7830
F 1.7532 -3.4611 1.6662
F -0.3882 -3.2209 1.8128
H 2.7612 -3.9335 -3.2879
H 1.8520 -4.3720 -1.7317
H 2.4769 -1.5624 -2.7881
H 1.8412 -1.0154 -0.3816
H -0.6860 -2.2154 -1.6985
H -1.4095 0.8071 3.5322
H -0.3453 0.0883 2.3677
H -2.5760 2.7546 -0.4752
H 0.4967 2.6824 -0.9264
H -1.2241 4.3468 1.0344

**C=C[C@H]1[C@H](C(=O)O[C@]2(C(N)=O)[C@H](Cl)[C@H]2C(F)F)[N@@]1C(F)(F)F, C11H10ClF5N2O3**

Rotational constants (GHz): 0.460, 0.136, 0.119

32
C11H10ClF5N2O3
C -3.7070 -3.1128 -0.9705
C -2.3956 -2.9102 -1.0908
C -1.8547 -1.5646 -1.3691
C -0.4926 -1.1651 -0.8874
C -0.2708 0.2350 -0.4268
O -0.8264 1.2078 -0.8383
O 0.6438 0.2458 0.5907
C 1.0395 1.5331 0.9914
C 0.0578 2.3368 1.8002
N -0.9380 1.6280 2.3666
O 0.2141 3.5343 1.9473
C 1.9831 2.2912 0.1004
Cl 2.4037 1.6296 -1.4514
C 2.5058 1.6296 1.3332
C 2.9843 2.4412 2.4931
F 4.3237 2.6260 2.3737
F 2.7780 1.7427 3.6430
N -0.7683 -1.2980 -2.3106
C -0.1279 -2.3435 -3.0095
F -0.9225 -2.7855 -3.9745
F 0.2223 -3.4122 -2.2633
F 0.9942 -1.8856 -3.5505
H -4.1017 -4.0928 -0.7498
H -4.4145 -2.3037 -1.0928
H -1.7004 -3.7289 -0.9756
H -2.5887 -0.7693 -1.4050
H 0.1105 -1.9277 -0.4156
H -0.9737 0.6294 2.2988
H -1.5795 2.1121 2.9670
H 1.8522 3.3627 0.1039
H 3.0484 0.7053 1.1840
H 2.5011 3.4093 2.5885

**C=C[C@H]1[C@H](C(=O)O[C@]2(C(N)=O)[C@@H](Cl)[C@H]2C(F)F)[N@]1C(F)(F)F, C11H10ClF5N2O3**

Rotational constants (GHz): 0.478, 0.147, 0.132

32
C11H10ClF5N2O3
C -5.0308 -0.1754 -0.2565
C -4.0133 -0.3702 -1.0914
C -2.6667 -0.8112 -0.6612
C -1.6972 0.1250 -0.0343
C -0.2361 -0.0035 -0.3626
O 0.2326 -0.5627 -1.3082
O 0.4938 0.6645 0.5718
C 1.8846 0.7335 0.3073
C 2.6603 -0.5367 0.5514
N 2.0732 -1.3822 1.4229
O 3.7406 -0.7322 0.0356
C 2.4614 2.0572 0.7285
Cl 4.0355 2.1393 1.4662
C 2.2963 1.7409 -0.7283
C 3.4709 1.5672 -1.6431
F 3.0985 0.8319 -2.7159
F 3.8033 2.8063 -2.1078
N -2.4135 -0.8654 0.7775
C -1.7354 -1.9758 1.3115
F -2.6160 -2.8828 1.7070
F -0.8806 -2.5928 0.4794
F -1.0156 -1.5915 2.3740
H -4.9181 -0.3503 0.8038
H -5.9902 0.1575 -0.6222
H -4.1276 -0.2040 -2.1551
H -2.1891 -1.5818 -1.2557
H -2.0087 1.1349 0.1965
H 2.5340 -2.2542 1.6073
H 1.1774 -1.1985 1.8330
H 1.7625 2.7504 1.1693
H 1.4726 2.2479 -1.2144
H 4.3414 1.1146 -1.1864

**C=C[C@H]1[C@H](C(=O)O[C@@]2(C(N)=O)[C@H](Cl)[C@H]2C(F)F)[N@@]1C(F)(F)F, C11H10ClF5N2O3**

Rotational constants (GHz): 0.426, 0.155, 0.132

32
C11H10ClF5N2O3
C -1.6899 3.5768 1.6296
C -0.5585 2.9689 1.9751
C -0.0624 1.7247 1.3333
C -0.2441 1.4865 -0.1225
C -0.4537 0.1270 -0.6960
O -0.9675 -0.0883 -1.7567
O 0.0478 -0.8223 0.1274
C 0.2875 -2.0806 -0.4583
C 1.5447 -2.1265 -1.2968
N 2.3950 -1.1007 -1.0730
O 1.7427 -3.0273 -2.0840
C -0.0736 -3.2414 0.4222
Cl 0.9892 -4.6016 0.6331
C -0.8217 -3.0171 -0.8490
C -2.2667 -2.6327 -0.8243
F -2.5494 -1.8704 0.2689
F -3.0234 -3.7547 -0.7262
N 1.1012 1.6985 0.4356
C 1.7711 2.9007 0.1031
F 2.6214 2.6579 -0.8916
F 2.4645 3.3215 1.1568
F 0.9905 3.9124 -0.2945
H -2.3043 3.2124 0.8175
H -2.0315 4.4554 2.1561
H 0.0347 3.3421 2.8006
H -0.0571 0.8475 1.9673
H -0.6686 2.2848 -0.7131
H 2.2139 -0.3872 -0.3876
H 3.2539 -1.0884 -1.5913
H -0.5782 -2.9555 1.3329
H -0.5343 -3.6416 -1.6857
H -2.5734 -2.0810 -1.7087

**C#CCNCC=C, C6H9N**

Rotational constants (GHz): 4.131, 1.719, 1.428

16
C6H9N
C 2.4453 1.4618 -0.5275
C 1.8990 0.5997 0.1153
C 1.2091 -0.4766 0.8458
N 0.4474 -1.3901 0.0025
C -0.6111 -0.7247 -0.7567
C -1.7217 -0.3032 0.1535
C -2.1274 0.9579 0.2904
H 2.9328 2.2251 -1.0815
H 0.5273 -0.0299 1.5692
H 1.9409 -1.0551 1.4073
H 1.0800 -1.8465 -0.6408
H -0.2480 0.1462 -1.3165
H -0.9895 -1.4510 -1.4776
H -2.1908 -1.0936 0.7280
H -2.9389 1.2218 0.9531
H -1.6545 1.7581 -0.2644